## Enthalpies of homolysis of CC1Nc2ncc(S)nc2C2CCC12 (calculated, gas phase, 298.15 K, ±2 kJ/mol)

{"bond": "C-C", "radicals_formed": "[CH3] + Sc1cnc2c(n1)C1CCC1[CH]N2", "enthalpy_of_homolysis_kj_per_mol": 339}
{"bond": "C-S", "radicals_formed": "CC1Nc2nc[c]nc2C2CCC12 + [SH]", "enthalpy_of_homolysis_kj_per_mol": 356}
{"bond": "C-H", "radicals_formed": "[CH2]C1Nc2ncc(S)nc2C2CCC12 + [H]", "enthalpy_of_homolysis_kj_per_mol": 428}
{"bond": "C-H", "radicals_formed": "C[C]1Nc2ncc(S)nc2C2CCC12 + [H]", "enthalpy_of_homolysis_kj_per_mol": 373}
{"bond": "N-H", "radicals_formed": "CC1[N]c2ncc(S)nc2C2CCC12 + [H]", "enthalpy_of_homolysis_kj_per_mol": 390}
{"bond": "C-H", "radicals_formed": "CC1Nc2n[c]c(S)nc2C2CCC12 + [H]", "enthalpy_of_homolysis_kj_per_mol": 451}
{"bond": "S-H", "radicals_formed": "CC1Nc2ncc([S])nc2C2CCC12 + [H]", "enthalpy_of_homolysis_kj_per_mol": 333}
{"bond": "C-H", "radicals_formed": "CC1Nc2ncc(S)nc2[C]2CCC21 + [H]", "enthalpy_of_homolysis_kj_per_mol": 368}
{"bond": "C-H", "radicals_formed": "CC1Nc2ncc(S)nc2C2[CH]CC12 + [H]", "enthalpy_of_homolysis_kj_per_mol": 420}
{"bond": "C-H", "radicals_formed": "CC1Nc2ncc(S)nc2C2C[CH]C12 + [H]", "enthalpy_of_homolysis_kj_per_mol": 422}
{"bond": "C-H", "radicals_formed": "CC1Nc2ncc(S)nc2C2CC[C]12 + [H]", "enthalpy_of_homolysis_kj_per_mol": 426}